Computed positions (Å) and forces (kcal/mol/Å, ±0.2), a distorted molecule. Atoms in the order of the SMILES, hydrogens last

## O=C=C(Cc1ccccc1)C[C@H]1CO1

Energy above the relaxed shape: 11.6 kcal/mol

atom x y z Fx Fy Fz
O1 -1.811 1.635 3.374 -39.5 13.8 68.7
C2 -1.216 1.373 2.444 38.3 -11.1 -78.3
C3 -0.575 1.174 1.306 -9.4 -10.8 -8.2
C4 -1.367 0.805 0.014 35.1 23.7 11.3
C5 -1.060 -0.604 -0.433 -5.8 28.1 -15.3
C6 -0.276 -0.838 -1.564 5.4 34.8 -2.2
C7 -0.056 -2.109 -1.971 26.1 -45.3 -29.6
C8 -0.610 -3.200 -1.279 20.7 -25.3 -27.1
C9 -1.388 -3.001 -0.189 -18.2 21.7 25.8
C10 -1.617 -1.664 0.209 -22.8 -34.6 39.0
C11 0.927 1.125 1.278 15.7 -26.0 32.7
C12 1.517 2.240 0.486 24.7 -53.5 -44.3
C13 2.749 1.992 -0.283 -4.9 27.7 -21.3
O14 1.474 2.008 -0.975 5.5 7.9 25.6
H15 -1.073 1.561 -0.752 -3.5 -16.9 8.3
H16 -2.406 0.964 0.211 -17.2 -3.3 1.4
H17 0.172 -0.002 -2.116 -5.4 -7.1 8.8
H18 0.622 -2.321 -2.837 -19.0 6.7 19.3
H19 -0.405 -4.233 -1.598 -0.3 14.6 -0.2
H20 -1.826 -3.824 0.382 4.1 7.7 -7.0
H21 -2.244 -1.511 1.109 9.3 2.2 -14.7
H22 1.263 0.109 0.876 -7.1 31.5 8.0
H23 1.346 1.198 2.342 -13.0 -3.0 -29.7
H24 1.282 3.211 0.764 -10.0 39.2 10.5
H25 3.404 2.840 -0.595 -12.5 -18.0 11.9
H26 3.207 1.019 -0.292 3.5 -4.7 6.5

Bond to hydrogen, length, relaxed length, force on H away from its neighbour:
C4–H15 1.116 1.091 -18.1
C4–H16 1.069 1.090 16.5
C6–H17 1.097 1.082 -12.0
C7–H18 1.120 1.081 -27.7
C8–H19 1.100 1.081 -13.7
C9–H20 1.093 1.080 -11.1
C10–H21 1.107 1.083 -16.9
C11–H22 1.143 1.093 -32.9
C11–H23 1.146 1.091 -32.5
C12–H24 1.037 1.086 41.8
C13–H25 1.116 1.082 -24.3
C13–H26 1.075 1.083 5.7